# Conformers (computed, gas phase, atoms numbered as in the SMILES, hydrogens last, from a machine-learned potential, ±0.4 kJ/mol)

## C/C=C/c1cccc(C=O)c1

| conformer | shape | energy above the lowest (kJ/mol) |
| --- | --- | --- |
| 1 | C2-C3-C4-C5 168°; C7-C8-C9-O10 180° | 0.00 |
| 2 | C2-C3-C4-C5 14°; C7-C8-C9-O10 -1° | 0.63 |

## C/C=C\c1cccc(C=O)c1

| conformer | shape | energy above the lowest (kJ/mol) |
| --- | --- | --- |
| 1 | C2-C3-C4-C5 145°; C7-C8-C9-O10 -179° | 0.00 |
| 2 | C2-C3-C4-C5 -40°; C7-C8-C9-O10 0° | 0.79 |
| 3 | C2-C3-C4-C5 -40°; C7-C8-C9-O10 180° | 1.01 |

## NC(=O)c1ccnc2c1[C@@H](C(N)N)C2

| conformer | shape | energy above the lowest (kJ/mol) |
| --- | --- | --- |
| 1 | H15-N1-C2-O3 5°; N1-C2-C4-C5 170°; C9-C10-C11-N12 36°; C10-C11-N12-H21 70°; C10-C11-N13-H23 174°; hydrogen bond N1-H···N13 1.95 Å | 0.00 |
| 2 | H15-N1-C2-O3 5°; N1-C2-C4-C5 169°; C9-C10-C11-N12 -76°; C10-C11-N12-H21 -73°; C10-C11-N13-H23 61°; hydrogen bond N1-H···N12 1.93 Å | 5.18 |
| 3 | H15-N1-C2-O3 10°; N1-C2-C4-C5 146°; C9-C10-C11-N12 22°; C10-C11-N12-H21 52°; C10-C11-N13-H23 -70°; hydrogen bond N1-H···N12 2.05 Å | 9.85 |
| 4 | H15-N1-C2-O3 161°; N1-C2-C4-C5 147°; C9-C10-C11-N12 28°; C10-C11-N12-H21 169°; C10-C11-N13-H23 -68°; hydrogen bond N1-H···N12 2.08 Å | 11.49 |
| 5 | H15-N1-C2-O3 166°; N1-C2-C4-C5 -30°; C9-C10-C11-N12 38°; C10-C11-N12-H21 177°; C10-C11-N13-H23 -63°; hydrogen bond N13-H···O3 2.07 Å | 14.88 |

## CC(=O)[C@@H]1CCN[C@@H]([C@@H](C)NS(=O)(=O)c2ccccc2)[C@H]1O

| conformer | shape | energy above the lowest (kJ/mol) |
| --- | --- | --- |
| 1 | C1-C2-C4-C5 -50°; N7-C8-C9-C10 167°; C8-C9-N11-S12 121°; C9-N11-S12-O13 -56°; N11-S12-C15-C16 -96°; C2 on C4 axial; C9 on C8 equatorial; O22 on C21 axial; hydrogen bond O22-H···N7 2.22 Å | 0.00 |
| 2 | C1-C2-C4-C5 -51°; N7-C8-C9-C10 174°; C8-C9-N11-S12 143°; C9-N11-S12-O13 30°; N11-S12-C15-C16 -77°; C2 on C4 axial; C9 on C8 equatorial; O22 on C21 axial; hydrogen bond O22-H···N7 2.25 Å | 3.78 |
| 3 | C1-C2-C4-C5 -157°; N7-C8-C9-C10 -71°; C8-C9-N11-S12 172°; C9-N11-S12-O13 96°; N11-S12-C15-C16 -113°; C2 on C4 axial; C9 on C8 equatorial; O22 on C21 axial | 20.22 |
| 4 | C1-C2-C4-C5 175°; N7-C8-C9-C10 -54°; C8-C9-N11-S12 134°; C9-N11-S12-O13 47°; N11-S12-C15-C16 92°; C2 on C4 axial; C9 on C8 equatorial; O22 on C21 axial; hydrogen bond N11-H···O22 2.05 Å | 20.59 |
| 5 | C1-C2-C4-C5 -50°; N7-C8-C9-C10 175°; C8-C9-N11-S12 142°; C9-N11-S12-O13 160°; N11-S12-C15-C16 -81°; C2 on C4 axial; C9 on C8 equatorial; O22 on C21 axial | 22.04 |

## CC(=O)[C@@H]1CCN[C@@H]([C@H](C)NS(=O)(=O)c2ccccc2)[C@H]1O

| conformer | shape | energy above the lowest (kJ/mol) |
| --- | --- | --- |
| 1 | C1-C2-C4-C5 -162°; N7-C8-C9-C10 -50°; C8-C9-N11-S12 -133°; C9-N11-S12-O13 -151°; N11-S12-C15-C16 -91°; C2 on C4 axial; C9 on C8 equatorial; O22 on C21 axial; hydrogen bond O22-H···N7 2.17 Å | 0.00 |
| 2 | C1-C2-C4-C5 -166°; N7-C8-C9-C10 -60°; C8-C9-N11-S12 -130°; C9-N11-S12-O13 55°; N11-S12-C15-C16 93°; hydrogen bond O22-H···O13 1.90 Å | 7.05 |
| 3 | C1-C2-C4-C5 -52°; N7-C8-C9-C10 -176°; C8-C9-N11-S12 -124°; C9-N11-S12-O13 -168°; N11-S12-C15-C16 80°; C2 on C4 axial; C9 on C8 equatorial; O22 on C21 axial; hydrogen bond N11-H···O22 2.07 Å | 7.63 |
| 4 | C1-C2-C4-C5 87°; N7-C8-C9-C10 -43°; C8-C9-N11-S12 -121°; C9-N11-S12-O13 174°; N11-S12-C15-C16 -72°; C2 on C4 equatorial; C9 on C8 axial; O22 on C21 equatorial; hydrogen bond O22-H···O14 1.96 Å | 14.92 |
| 5 | C1-C2-C4-C5 176°; N7-C8-C9-C10 -51°; C8-C9-N11-S12 -144°; C9-N11-S12-O13 -164°; N11-S12-C15-C16 72°; C2 on C4 axial; C9 on C8 equatorial; O22 on C21 axial | 15.64 |

## CC(=O)[C@@H]1CCN[C@H]([C@@H](C)NS(=O)(=O)c2ccccc2)[C@@H]1O

| conformer | shape | energy above the lowest (kJ/mol) |
| --- | --- | --- |
| 1 | C1-C2-C4-C5 -80°; N7-C8-C9-C10 175°; C8-C9-N11-S12 122°; C9-N11-S12-O13 33°; N11-S12-C15-C16 97°; C2 on C4 equatorial; C9 on C8 equatorial; O22 on C21 axial; hydrogen bond N11-H···O22 2.04 Å; hydrogen bond O22-H···O3 1.93 Å | 0.00 |
| 2 | C1-C2-C4-C5 -83°; N7-C8-C9-C10 -60°; C8-C9-N11-S12 96°; C9-N11-S12-O13 51°; N11-S12-C15-C16 -79°; C2 on C4 equatorial; C9 on C8 equatorial; O22 on C21 axial; hydrogen bond O22-H···O3 1.94 Å | 2.23 |
| 3 | C1-C2-C4-C5 -58°; N7-C8-C9-C10 -179°; C8-C9-N11-S12 123°; C9-N11-S12-O13 178°; N11-S12-C15-C16 96°; C2 on C4 equatorial; C9 on C8 equatorial; O22 on C21 axial; hydrogen bond N11-H···O22 2.05 Å; hydrogen bond O22-H···O3 2.03 Å | 3.77 |
| 4 | C1-C2-C4-C5 -83°; N7-C8-C9-C10 -57°; C8-C9-N11-S12 86°; C9-N11-S12-O13 -33°; N11-S12-C15-C16 65°; C2 on C4 equatorial; C9 on C8 equatorial; O22 on C21 axial; hydrogen bond O22-H···O3 1.94 Å | 5.38 |
| 5 | C1-C2-C4-C5 -84°; N7-C8-C9-C10 -57°; C8-C9-N11-S12 87°; C9-N11-S12-O13 -30°; N11-S12-C15-C16 -106°; C2 on C4 equatorial; C9 on C8 equatorial; O22 on C21 axial; hydrogen bond O22-H···O3 1.93 Å | 5.49 |